Electron affinities of radicals, calculated (gas phase, 298.15 K, ±2 kJ/mol)

radical,anion,electron affinity (kJ/mol)
[CH2]C(=O)NCS(=O)(=O)NCC#N,[CH2-]C(=O)NCS(=O)(=O)NCC#N,271
CC(=O)[N]CS(=O)(=O)NCC#N,CC(=O)[N-]CS(=O)(=O)NCC#N,387
CC(=O)N[CH]S(=O)(=O)NCC#N,CC(=O)N[CH-]S(=O)(=O)NCC#N,245
CC(=O)NCS(=O)(=O)[N]CC#N,CC(=O)NCS(=O)(=O)[N-]CC#N,389
CC(=O)NCS(=O)(=O)N[CH]C#N,CC(=O)NCS(=O)(=O)N[CH-]C#N,213
[CH2]C(=O)c1ccc(CN)cn1,[CH2-]C(=O)c1ccc(CN)cn1,198
CC(=O)c1ccc(C[NH])cn1,CC(=O)c1ccc(C[NH-])cn1,144
CCCC=C[CH]C(N)=O,CCCC=C[CH-]C(N)=O,149
CCCC=CCC([NH])=O,CCCC=CCC([NH-])=O,283
[C]#CCC=CC=Cc1ccc(OC)cc1,[C-]#CCC=CC=Cc1ccc(OC)cc1,295
[NH]CC1CCC=CC1C(F)F,[NH-]CC1CCC=CC1C(F)F,122